Relaxed molecules, calculated positions (Å). Atoms in no particular order

Positions:
H1 1.843 -2.410 -1.776
N2 3.977 -1.112 0.146
H3 1.119 -2.435 -0.147
O4 -1.073 1.902 0.205
S5 -2.293 1.256 1.008
H6 0.217 1.792 -1.330
O7 -3.181 2.299 1.317
H8 -0.836 0.277 2.105
O9 -2.696 0.100 0.287
O10 0.907 -0.700 -1.266
O11 0.370 -0.381 0.887
C12 1.674 -1.841 -0.868
O13 -1.595 0.851 2.336
H14 -1.213 0.760 -1.526
C15 -0.473 1.127 -0.818
C16 0.297 -0.050 -0.269
C17 2.957 -1.434 -0.290

Bonds of each atom but hydrogen, with their lengths:
N2: C17 1.155
O4: S5 1.597, C15 1.417
S5: O4 1.597, O7 1.404, O9 1.421, O13 1.554
O7: S5 1.404
O9: S5 1.421
O10: C12 1.431, C16 1.337
O11: C16 1.205
C12: H1 1.085, H3 1.087, O10 1.431, C17 1.465
O13: S5 1.554, H8 0.979
C15: O4 1.417, H6 1.086, H14 1.088, C16 1.510
C16: O10 1.337, O11 1.205, C15 1.510
C17: N2 1.155, C12 1.465

Double bonds: S5=O7, S5=O9, O11=C16
Triple bond: N2#C17

SMILES: N#CCOC(=O)COS(=O)(=O)O

Atoms in the order of the SMILES: N2, C17, C12, O10, C16, O11, C15, O4, S5, O9, O7, O13

Positions:
C1 -0.751 -1.543 0.265
F2 1.841 1.007 0.809
F3 0.838 2.427 -0.464
N4 -1.748 -2.135 0.652
H5 1.231 0.142 -1.574
F6 -0.269 1.358 1.050
N7 0.280 -1.119 -0.232
H8 -0.503 0.469 -1.395
H9 -2.033 -2.021 1.613
C10 0.404 0.170 -0.870
C11 0.712 1.246 0.147

Bonds of each atom but hydrogen, with their lengths:
C1: N4 1.222, N7 1.221
F2: C11 1.330
F3: C11 1.336
N4: C1 1.222, H9 1.009
F6: C11 1.338
N7: C1 1.221, C10 1.444
C10: H5 1.086, N7 1.444, H8 1.090, C11 1.512
C11: F2 1.330, F3 1.336, F6 1.338, C10 1.512

Double bonds: C1=N4, C1=N7

SMILES: N=C=NCC(F)(F)F

Atoms in the order of the SMILES: N4, C1, N7, C10, C11, F2, F3, F6

Positions:
C1 -3.216 0.906 2.013
C2 1.695 -3.059 -0.923
H3 1.276 -4.049 -0.825
H4 -1.095 2.351 3.007
H5 -1.923 3.028 0.696
H6 0.023 -2.298 -2.037
C7 3.469 -1.492 -0.491
C8 -1.796 1.006 1.468
H9 -2.554 1.790 -0.405
H10 -3.264 0.192 2.835
C11 2.762 -0.509 -1.178
O12 -1.512 0.019 -1.673
S13 -0.217 2.046 -0.590
H14 1.362 1.159 -2.619
H15 -1.510 0.035 1.057
H16 -3.912 0.582 1.240
H17 -0.820 0.645 3.363
C18 -0.817 1.390 2.567
C19 0.739 0.279 -2.462
H20 3.175 0.487 -1.272
C21 -0.481 0.647 -1.641
H22 4.430 -1.258 -0.058
C23 1.523 -0.794 -1.745
H24 3.481 -3.533 0.173
H25 -3.551 1.873 2.391
H26 0.379 -0.082 -3.424
C27 2.935 -2.768 -0.361
H28 0.201 1.471 2.186
C29 -1.775 2.013 0.322
C30 0.992 -2.078 -1.611

Bonds of each atom but hydrogen, with their lengths:
C1: C8 1.524, H10 1.090, H16 1.089, H25 1.091
C2: H3 1.079, C27 1.392, C30 1.389
C7: C11 1.392, H22 1.080, C27 1.389
C8: C1 1.524, H15 1.093, C18 1.521, C29 1.526
C11: C7 1.392, H20 1.082, C23 1.392
O12: C21 1.208
S13: C21 1.770, C29 1.806
C18: H4 1.093, C8 1.521, H17 1.090, H28 1.090
C19: H14 1.090, C21 1.516, C23 1.510, H26 1.089
C21: O12 1.208, S13 1.770, C19 1.516
C23: C11 1.392, C19 1.510, C30 1.396
C27: C2 1.392, C7 1.389, H24 1.081
C29: H5 1.092, C8 1.526, H9 1.089, S13 1.806
C30: C2 1.389, H6 1.081, C23 1.396

Double bond: O12=C21
Aromatic bonds: C2:C27, C2:C30, C7:C11, C7:C27, C11:C23, C23:C30

SMILES: CC(C)CSC(=O)Cc1ccccc1

Atoms in the order of the SMILES: C18, C8, C1, C29, S13, C21, O12, C19, C23, C30, C2, C27, C7, C11